## Computed heats of reaction (isolated molecules, 298.15 K, ±0.4 to 1.2 kcal/mol)

reaction                                                                                       type                                                               ΔH (kcal/mol)  Gibbs energy of reaction (kcal/mol)
CSC(Br)C(Br)C(O)C1CO1 = CSC=CC(O)C1CO1 + BrBr                                                  reverse of the addition of bromine to the C=C bond                 26.4           14.4
CN=CCNC(=O)OCSC + O = CSCOC(=O)NCC=O + CN                                                      reverse of the imine formation with methylamine                    6.1            4.6
Fc1cnc(CCCl)nc1 = C=Cc1ncc(F)cn1 + Cl                                                          reverse of the addition of hydrogen chloride to the C=C bond       13.0           2.5
O=Cc1ccc(Cl)c2ccc(S)cc12 + Cl = O=Cc1cccc2ccc(S)cc12 + ClCl                                    reverse of the chlorination of the aromatic ring                   28.9           28.3
CC + COc1ccc2cc(C)oc2c1 = CCc1cc2ccc(OC)cc2o1 + C                                              reverse of the exchange of groups with methane                     -2.5           -1.6
CSC1(C(=O)C2CCCCC2)Cc2nc3cc[nH]c3cc21 + O=C=O = CSC1(C(=O)C2CCC(C(=O)O)CC2)Cc2nc3cc[nH]c3cc21  reverse of the loss of carbon dioxide                              2.8            13.6
CN(C)c1ccc(C(O)C#N)c(Br)c1 = CN(C)c1ccc(C=O)c(Br)c1 + C#N                                      reverse of the addition of hydrogen cyanide to the carbonyl group  8.6            -2.9
COC(C)(O)CCC(=N)O = CC(=O)CCC(=N)O + CO                                                        reverse of the addition of methanol to the carbonyl group          8.3            -5.9
CC(=O)F + CCl = O=C(F)CCl + C                                                                  reverse of the exchange of groups with methane                     3.5            4.7
NCCOC(=O)c1cc(Cl)nc(Cl)c1B(O)O + Cl = NCCOC(=O)c1cc(Cl)ncc1B(O)O + ClCl                        reverse of the chlorination of the aromatic ring                   27.2           25.9
CC(=O)OC1CC=CCC1CN = CC(=O)OC=CCN + C=CC=C                                                     reverse of the Diels-Alder reaction with 1,3-butadiene             42.0           26.8
O=[N+]([O-])c1ccc2cn[nH]c2c1 + O = c1ccc2[nH]ncc2c1 + O[N+](=O)[O-]                            reverse of the nitration of the aromatic ring with nitric acid     30.3           29.0